Conformers, computed (isolated molecules, atoms numbered as in the SMILES, hydrogens last, machine-learned potential, ±0.4 kJ/mol)

CS[C@]1(C(=O)NC(N)=O)NCNc2cscc21

{"conformer": "1", "shape": "C1-S2-C3-C4 65°; S2-C3-C4-O5 85°; C3-C4-N6-C7 175°; C4-N6-C7-N8 3°; N6-C7-N8-H22 -179°; hydrogen bond N8-H···O5 1.93 Å", "energy_above_the_lowest_kj_per_mol": 0.00}
{"conformer": "2", "shape": "C1-S2-C3-C4 -72°; S2-C3-C4-O5 49°; C3-C4-N6-C7 -178°; C4-N6-C7-N8 -2°; N6-C7-N8-H22 2°; hydrogen bond N8-H···O5 1.93 Å", "energy_above_the_lowest_kj_per_mol": 4.39}
{"conformer": "3", "shape": "C1-S2-C3-C4 -178°; S2-C3-C4-O5 -84°; C3-C4-N6-C7 -175°; C4-N6-C7-N8 -2°; N6-C7-N8-H22 178°; hydrogen bond N8-H···O5 1.93 Å", "energy_above_the_lowest_kj_per_mol": 4.49}
{"conformer": "4", "shape": "C1-S2-C3-C4 57°; S2-C3-C4-O5 -144°; C3-C4-N6-C7 173°; C4-N6-C7-N8 0°; N6-C7-N8-H22 179°; hydrogen bond N8-H···O5 1.93 Å", "energy_above_the_lowest_kj_per_mol": 4.55}
{"conformer": "5", "shape": "C1-S2-C3-C4 63°; S2-C3-C4-O5 -88°; C3-C4-N6-C7 -173°; C4-N6-C7-N8 -1°; N6-C7-N8-H22 -178°; hydrogen bond N8-H···O5 1.93 Å", "energy_above_the_lowest_kj_per_mol": 4.82}

C#C[C@H](C=C)N/C=C\N(C)C

{"conformer": "1", "shape": "C2-C3-C4-C5 120°; C2-C3-N6-C7 56°; C3-N6-C7-C8 146°; C7-C8-N9-C10 -149°", "energy_above_the_lowest_kj_per_mol": 0.00}
{"conformer": "2", "shape": "C2-C3-C4-C5 -135°; C2-C3-N6-C7 -71°; C3-N6-C7-C8 -52°; C7-C8-N9-C10 -60°", "energy_above_the_lowest_kj_per_mol": 3.68}
{"conformer": "3", "shape": "C2-C3-C4-C5 0°; C2-C3-N6-C7 -166°; C3-N6-C7-C8 50°; C7-C8-N9-C10 61°", "energy_above_the_lowest_kj_per_mol": 3.99}
{"conformer": "4", "shape": "C2-C3-C4-C5 117°; C2-C3-N6-C7 -71°; C3-N6-C7-C8 -53°; C7-C8-N9-C10 -59°", "energy_above_the_lowest_kj_per_mol": 7.29}
{"conformer": "5", "shape": "C2-C3-C4-C5 0°; C2-C3-N6-C7 -66°; C3-N6-C7-C8 145°; C7-C8-N9-C10 -8°", "energy_above_the_lowest_kj_per_mol": 9.27}

C=C/C=C(/CF)C(=O)O

{"conformer": "1", "shape": "C1-C2-C3-C4 179°; C3-C4-C5-F6 -1°; C3-C4-C7-O8 1°; C4-C7-O9-H16 -180°", "energy_above_the_lowest_kj_per_mol": 0.00}
{"conformer": "2", "shape": "C1-C2-C3-C4 179°; C3-C4-C5-F6 -1°; C3-C4-C7-O8 -180°; C4-C7-O9-H16 -180°", "energy_above_the_lowest_kj_per_mol": 1.02}
{"conformer": "3", "shape": "C1-C2-C3-C4 179°; C3-C4-C5-F6 -112°; C3-C4-C7-O8 16°; C4-C7-O9-H16 -179°", "energy_above_the_lowest_kj_per_mol": 2.54}
{"conformer": "4", "shape": "C1-C2-C3-C4 -179°; C3-C4-C5-F6 110°; C3-C4-C7-O8 160°; C4-C7-O9-H16 -179°", "energy_above_the_lowest_kj_per_mol": 5.88}
{"conformer": "5", "shape": "C1-C2-C3-C4 -179°; C3-C4-C5-F6 -116°; C3-C4-C7-O8 -30°; C4-C7-O9-H16 -8°", "energy_above_the_lowest_kj_per_mol": 12.95}

C=CCC(=O)Nc1cccc(CC)c1

{"conformer": "1", "shape": "C1-C2-C3-C4 -110°; C2-C3-C4-O5 -148°; C3-C4-N6-C7 177°; C4-N6-C7-C8 178°; C10-C11-C12-C13 -91°", "energy_above_the_lowest_kj_per_mol": 0.00}
{"conformer": "2", "shape": "C1-C2-C3-C4 -110°; C2-C3-C4-O5 -149°; C3-C4-N6-C7 178°; C4-N6-C7-C8 0°; C10-C11-C12-C13 92°", "energy_above_the_lowest_kj_per_mol": 0.81}
{"conformer": "3", "shape": "C1-C2-C3-C4 -111°; C2-C3-C4-O5 -148°; C3-C4-N6-C7 177°; C4-N6-C7-C8 0°; C10-C11-C12-C13 -81°", "energy_above_the_lowest_kj_per_mol": 0.82}
{"conformer": "4", "shape": "C1-C2-C3-C4 124°; C2-C3-C4-O5 75°; C3-C4-N6-C7 177°; C4-N6-C7-C8 5°; C10-C11-C12-C13 89°", "energy_above_the_lowest_kj_per_mol": 5.84}
{"conformer": "5", "shape": "C1-C2-C3-C4 -130°; C2-C3-C4-O5 -46°; C3-C4-N6-C7 177°; C4-N6-C7-C8 7°; C10-C11-C12-C13 -89°", "energy_above_the_lowest_kj_per_mol": 6.28}

NC[C@H]1CCC[C@H](F)N1

{"conformer": "1", "shape": "H10-N1-C2-C3 -149°; N1-C2-C3-C4 -174°; C2 on C3 equatorial; F8 on C7 axial", "energy_above_the_lowest_kj_per_mol": 0.00}
{"conformer": "2", "shape": "H10-N1-C2-C3 70°; N1-C2-C3-C4 -60°; C2 on C3 equatorial; F8 on C7 axial", "energy_above_the_lowest_kj_per_mol": 0.22}
{"conformer": "3", "shape": "H10-N1-C2-C3 -56°; N1-C2-C3-C4 -57°; C2 on C3 equatorial; F8 on C7 axial", "energy_above_the_lowest_kj_per_mol": 0.48}
{"conformer": "4", "shape": "H10-N1-C2-C3 70°; N1-C2-C3-C4 179°; C2 on C3 equatorial; F8 on C7 axial", "energy_above_the_lowest_kj_per_mol": 0.77}
{"conformer": "5", "shape": "H10-N1-C2-C3 -69°; N1-C2-C3-C4 180°", "energy_above_the_lowest_kj_per_mol": 15.71}

NC[C@H]1CCC[C@@H](F)N1

{"conformer": "1", "shape": "H10-N1-C2-C3 -157°; N1-C2-C3-C4 -169°; C2 on C3 axial; F8 on C7 axial", "energy_above_the_lowest_kj_per_mol": 0.00}
{"conformer": "2", "shape": "H10-N1-C2-C3 -81°; N1-C2-C3-C4 176°; C2 on C3 axial; F8 on C7 axial", "energy_above_the_lowest_kj_per_mol": 2.88}
{"conformer": "3", "shape": "H10-N1-C2-C3 -171°; N1-C2-C3-C4 67°; C2 on C3 axial; F8 on C7 axial", "energy_above_the_lowest_kj_per_mol": 6.86}
{"conformer": "4", "shape": "H10-N1-C2-C3 -79°; N1-C2-C3-C4 67°; C2 on C3 axial; F8 on C7 axial", "energy_above_the_lowest_kj_per_mol": 8.65}
{"conformer": "5", "shape": "H10-N1-C2-C3 172°; N1-C2-C3-C4 171°; C2 on C3 equatorial; F8 on C7 equatorial", "energy_above_the_lowest_kj_per_mol": 17.06}